Computed geometry and vibrations (gas phase, Å, at the energy minimum)

C=C/C=C(\C)C1CC1, C8H12:

Harmonic vibrations (cm^-1): 62, 110, 133, 159, 164, 270, 303, 379, 466, 495, 560, 673, 764, 803, 833, 893, 908, 920, 935, 974, 1013, 1035, 1050, 1051, 1083, 1093, 1135, 1187, 1204, 1217, 1246, 1323, 1339, 1414, 1430, 1459, 1471, 1489, 1496, 1515, 1646, 1709, 3032, 3086, 3135, 3142, 3144, 3147, 3152, 3156, 3181, 3231, 3242, 3245
Zero-point energy: 462 kJ/mol
Entropy at 298.15 K (vibrations below 60 cm^-1 counted as 60): 388.0 J/(mol K)
Rotational constants (GHz): 3.738, 1.174, 0.954

20
C=C/C=C(\C)C1CC1
C 1.337 -0.203 -3.152
C 1.171 -0.636 -1.895
C 0.158 -0.102 -1.001
C -0.075 -0.483 0.267
C 0.674 -1.570 0.982
C -1.119 0.168 1.102
C -1.613 1.558 0.848
C -0.723 1.291 2.030
H 0.709 0.578 -3.561
H 2.098 -0.618 -3.795
H 1.822 -1.418 -1.527
H -0.464 0.682 -1.419
H 1.218 -1.152 1.832
H 1.380 -2.096 0.347
H -0.028 -2.301 1.386
H -1.846 -0.521 1.516
H -2.657 1.759 1.035
H -1.186 2.109 0.024
H -1.155 1.317 3.019
H 0.298 1.638 1.962

C(=N/c1cncc2ccccc12)/[C@H]1CS[C@H]2CC[C@H]2C1, C17H18N2S:

Harmonic vibrations (cm^-1): 12, 23, 46, 63, 92, 133, 136, 172, 192, 246, 281, 304, 313, 345, 355, 399, 417, 438, 472, 480, 500, 506, 571, 597, 615, 625, 649, 695, 714, 731, 736, 766, 800, 809, 816, 851, 876, 889, 895, 904, 907, 924, 947, 956, 966, 981, 987, 1004, 1004, 1033, 1035, 1068, 1078, 1102, 1105, 1128, 1151, 1166, 1174, 1179, 1216, 1227, 1244, 1248, 1261, 1268, 1268, 1274, 1290, 1292, 1296, 1320, 1335, 1348, 1351, 1402, 1403, 1414, 1428, 1445, 1474, 1482, 1484, 1490, 1504, 1538, 1612, 1619, 1668, 1706, 3031, 3047, 3057, 3060, 3066, 3076, 3079, 3088, 3091, 3106, 3121, 3141, 3151, 3178, 3178, 3188, 3202, 3210
Zero-point energy: 827 kJ/mol
Entropy at 298.15 K (vibrations below 60 cm^-1 counted as 60): 542.9 J/(mol K)
Rotational constants (GHz): 0.685, 0.165, 0.147

38
C(=N/c1cncc2ccccc12)/[C@H]1CS[C@H]2CC[C@H]2C1
C -0.632 0.165 1.580
N -0.313 -1.020 1.920
C 0.417 -1.821 1.021
C 1.774 -1.666 0.863
N 2.541 -2.445 0.057
C 1.944 -3.407 -0.606
C 0.555 -3.682 -0.519
C -0.052 -4.730 -1.251
C -1.399 -4.959 -1.139
C -2.189 -4.152 -0.289
C -1.626 -3.128 0.429
C -0.238 -2.873 0.325
C -0.379 0.855 0.270
C -1.680 1.523 -0.215
S -1.907 3.190 0.450
C -0.493 3.901 -0.426
C 0.413 4.890 0.334
C 1.637 4.169 -0.279
C 0.730 2.960 -0.611
C 0.768 1.869 0.440
H -1.165 0.759 2.323
H 2.293 -0.892 1.414
H 2.564 -4.017 -1.253
H 0.563 -5.343 -1.897
H -1.862 -5.759 -1.698
H -3.249 -4.350 -0.204
H -2.225 -2.516 1.088
H -0.086 0.109 -0.472
H -1.689 1.586 -1.303
H -2.551 0.940 0.082
H -0.824 4.312 -1.380
H 0.345 4.742 1.410
H 0.285 5.946 0.111
H 2.480 3.973 0.380
H 1.995 4.667 -1.178
H 0.841 2.534 -1.609
H 0.694 2.329 1.430
H 1.721 1.340 0.405

C(=N/c1cncc2ccccc12)/[C@H]1CS[C@@H]2CC[C@@H]2C1, C17H18N2S:

Harmonic vibrations (cm^-1): 8, 18, 36, 78, 94, 132, 157, 169, 192, 248, 273, 288, 313, 346, 372, 392, 407, 436, 471, 473, 502, 535, 570, 596, 606, 641, 665, 694, 701, 727, 759, 766, 774, 802, 808, 835, 874, 883, 894, 902, 907, 938, 943, 948, 962, 981, 991, 1003, 1022, 1035, 1063, 1072, 1078, 1101, 1114, 1129, 1155, 1167, 1178, 1179, 1209, 1232, 1243, 1247, 1261, 1267, 1268, 1275, 1281, 1289, 1307, 1327, 1346, 1362, 1373, 1400, 1404, 1414, 1430, 1446, 1467, 1482, 1484, 1485, 1500, 1538, 1613, 1619, 1667, 1705, 3004, 3029, 3039, 3058, 3064, 3073, 3076, 3084, 3084, 3100, 3124, 3137, 3151, 3178, 3180, 3187, 3201, 3208
Zero-point energy: 827 kJ/mol
Entropy at 298.15 K (vibrations below 60 cm^-1 counted as 60): 539.4 J/(mol K)
Rotational constants (GHz): 0.515, 0.211, 0.192

38
C(=N/c1cncc2ccccc12)/[C@H]1CS[C@@H]2CC[C@@H]2C1
C -1.673 0.812 1.540
N -2.428 -0.175 1.261
C -2.259 -0.842 0.030
C -2.944 -0.439 -1.092
N -2.864 -1.063 -2.294
C -2.088 -2.116 -2.384
C -1.338 -2.640 -1.300
C -0.504 -3.774 -1.439
C 0.204 -4.247 -0.365
C 0.102 -3.607 0.891
C -0.696 -2.502 1.052
C -1.430 -1.993 -0.047
C -0.544 1.374 0.725
C -0.745 2.874 0.522
S 0.463 3.561 -0.629
C 2.006 3.108 0.199
C 3.007 2.588 -0.861
C 2.502 1.156 -0.574
C 2.001 1.676 0.791
C 0.769 1.105 1.467
H -1.851 1.295 2.503
H -3.596 0.423 -1.042
H -2.026 -2.602 -3.352
H -0.436 -4.259 -2.404
H 0.842 -5.113 -0.473
H 0.657 -3.996 1.732
H -0.783 -2.018 2.014
H -0.527 0.889 -0.252
H -0.702 3.400 1.480
H -1.715 3.079 0.070
H 2.327 3.915 0.854
H 2.907 2.977 -1.871
H 4.032 2.725 -0.516
H 1.678 0.891 -1.234
H 3.231 0.350 -0.561
H 2.836 1.628 1.495
H 0.684 1.533 2.472
H 0.902 0.027 1.592

C(=N\c1cncc2ccccc12)/[C@H]1CS[C@H]2CC[C@H]2C1, C17H18N2S:

Harmonic vibrations (cm^-1): 16, 35, 51, 75, 118, 140, 166, 178, 181, 218, 264, 299, 307, 329, 372, 385, 421, 436, 470, 478, 485, 505, 554, 570, 596, 610, 654, 673, 737, 749, 766, 798, 807, 824, 836, 867, 878, 887, 900, 909, 911, 918, 934, 949, 954, 983, 994, 1006, 1007, 1028, 1035, 1077, 1080, 1093, 1122, 1136, 1151, 1152, 1172, 1180, 1204, 1233, 1242, 1246, 1254, 1262, 1266, 1269, 1289, 1300, 1304, 1323, 1351, 1352, 1376, 1392, 1395, 1415, 1420, 1448, 1471, 1484, 1486, 1496, 1509, 1540, 1612, 1619, 1669, 1700, 3009, 3018, 3024, 3057, 3061, 3065, 3071, 3076, 3083, 3118, 3122, 3139, 3150, 3174, 3178, 3189, 3203, 3213
Zero-point energy: 827 kJ/mol
Entropy at 298.15 K (vibrations below 60 cm^-1 counted as 60): 541.1 J/(mol K)
Rotational constants (GHz): 0.774, 0.135, 0.118

38
C(=N\c1cncc2ccccc12)/[C@H]1CS[C@H]2CC[C@H]2C1
C 0.782 -0.257 0.424
N 0.073 0.738 0.065
C 0.741 1.887 -0.397
C 1.745 1.822 -1.337
N 2.396 2.905 -1.832
C 2.031 4.084 -1.390
C 0.991 4.292 -0.448
C 0.614 5.586 -0.017
C -0.405 5.741 0.887
C -1.084 4.609 1.393
C -0.735 3.343 0.995
C 0.314 3.163 0.063
C 0.185 -1.571 0.819
C -1.325 -1.495 0.984
S -2.004 -3.009 1.696
C -1.244 -4.233 0.628
C -1.684 -4.487 -0.829
C -0.212 -4.862 -1.124
C 0.205 -4.040 0.121
C 0.548 -2.603 -0.257
H 1.877 -0.200 0.430
H 2.036 0.864 -1.748
H 2.564 4.943 -1.783
H 1.140 6.444 -0.413
H -0.695 6.729 1.214
H -1.889 4.747 2.100
H -1.254 2.475 1.374
H 0.637 -1.877 1.769
H -1.601 -0.700 1.676
H -1.795 -1.269 0.027
H -1.303 -5.167 1.188
H -2.453 -5.237 -0.992
H -1.974 -3.563 -1.327
H -0.038 -5.927 -0.981
H 0.209 -4.551 -2.078
H 0.979 -4.456 0.765
H 0.014 -2.318 -1.169
H 1.614 -2.549 -0.494

CCc1cccc(Cc2ccc(F)cc2)c1, C15H15F:

Harmonic vibrations (cm^-1): 12, 16, 27, 48, 121, 146, 198, 220, 257, 305, 311, 349, 392, 421, 422, 440, 489, 515, 519, 579, 637, 646, 710, 715, 749, 772, 792, 810, 830, 846, 861, 899, 913, 925, 941, 960, 976, 991, 1001, 1018, 1035, 1074, 1093, 1108, 1121, 1176, 1177, 1184, 1192, 1227, 1262, 1268, 1275, 1309, 1321, 1342, 1345, 1354, 1363, 1412, 1447, 1476, 1490, 1495, 1504, 1514, 1526, 1551, 1636, 1644, 1656, 1659, 3036, 3040, 3042, 3083, 3085, 3116, 3118, 3150, 3168, 3174, 3178, 3178, 3197, 3214, 3215
Zero-point energy: 676 kJ/mol
Entropy at 298.15 K (vibrations below 60 cm^-1 counted as 60): 497.9 J/(mol K)
Rotational constants (GHz): 0.880, 0.279, 0.245

31
CCc1cccc(Cc2ccc(F)cc2)c1
C -0.740 -0.995 -3.434
C -1.920 -0.362 -2.699
C -1.870 -0.641 -1.222
C -2.407 -1.821 -0.701
C -2.314 -2.099 0.655
C -1.680 -1.201 1.512
C -1.136 -0.022 1.014
C -0.422 0.952 1.920
C 1.051 1.056 1.607
C 1.615 2.252 1.173
C 2.973 2.345 0.877
C 3.756 1.218 1.026
F 5.069 1.294 0.746
C 3.233 0.009 1.452
C 1.877 -0.062 1.738
C -1.239 0.243 -0.353
H -0.790 -0.792 -4.504
H -0.733 -2.075 -3.291
H 0.203 -0.603 -3.054
H -2.856 -0.746 -3.110
H -1.918 0.716 -2.864
H -2.902 -2.519 -1.364
H -2.737 -3.012 1.050
H -1.614 -1.418 2.570
H -0.875 1.941 1.828
H -0.555 0.637 2.956
H 0.989 3.128 1.064
H 3.420 3.269 0.540
H 3.882 -0.849 1.552
H 1.451 -1.003 2.061
H -0.810 1.158 -0.747

C=C[C@H](Cl)N/C=C\CO, C6H10ClNO:

Harmonic vibrations (cm^-1): 40, 60, 84, 92, 114, 215, 259, 310, 340, 374, 430, 465, 493, 595, 673, 721, 741, 762, 923, 947, 953, 963, 1000, 1005, 1050, 1141, 1180, 1205, 1211, 1265, 1277, 1318, 1341, 1371, 1408, 1436, 1468, 1517, 1523, 1699, 1718, 3040, 3081, 3122, 3152, 3171, 3176, 3204, 3247, 3564, 3828
Zero-point energy: 408 kJ/mol
Entropy at 298.15 K (vibrations below 60 cm^-1 counted as 60): 430.7 J/(mol K)
Rotational constants (GHz): 2.066, 0.726, 0.621

19
C=C[C@H](Cl)N/C=C\CO
C -1.429 -3.067 1.164
C -0.494 -2.325 0.577
C -0.815 -1.201 -0.342
Cl -0.293 -1.737 -2.051
N -0.197 -0.002 0.045
C -0.546 1.182 -0.590
C 0.258 2.240 -0.755
C 1.706 2.260 -0.363
O 1.961 1.650 0.905
H -1.166 -3.875 1.829
H -2.481 -2.885 0.989
H 0.559 -2.515 0.743
H -1.886 -1.057 -0.451
H 0.766 -0.061 0.343
H -1.573 1.213 -0.930
H -0.159 3.122 -1.219
H 2.081 3.284 -0.372
H 2.306 1.686 -1.071
H 1.403 2.088 1.551